Geometry and vibrations (calculated, gas phase, Å, at the energy minimum)

COC(=O)/C=C/OC(C)=O, C6H8O4

18
COC(=O)/C=C/OC(C)=O C6H8O4
H 1.10 0.19 4.31
O -0.13 0.93 2.81
C 0.15 -0.20 -0.53
O -0.66 -0.37 -1.61
H -0.66 -1.37 -4.73
H -1.39 0.52 0.71
C 0.54 0.45 1.76
C -0.35 0.27 0.61
O 1.07 -1.16 -2.84
C -0.09 -0.87 -2.76
H 1.46 1.85 3.78
C -1.12 -0.98 -3.83
H 1.19 -0.47 -0.66
H -1.56 -0.00 -4.02
C 0.66 1.13 3.99
H -1.92 -1.64 -3.51
O 1.73 0.20 1.79
H -0.02 1.52 4.74

Vibrational wavenumbers, cm⁻¹: 34, 62, 86, 89, 118, 152, 200, 225, 280, 292, 340, 448, 499, 592, 660, 732, 750, 874, 890, 982, 994, 1014, 1050, 1072, 1153, 1186, 1212, 1228, 1243, 1311, 1361, 1411, 1479, 1480, 1486, 1496, 1509, 1713, 1780, 1837, 3066, 3068, 3144, 3148, 3181, 3187, 3226, 3232
Zero-point energy: 362 kJ/mol
Entropy at 298.15 K (vibrations below 60 cm^-1 counted as 60): 439.6 J/(mol K)
Rotational constants (GHz): 5.284, 0.476, 0.439

C#C[C@@H]1C=C(C=C)C1, C8H8

16
C#C[C@@H]1C=C(C=C)C1 C8H8
H -0.25 -1.34 -0.83
H 0.66 0.36 2.80
C -0.72 -0.44 -0.44
H 1.97 0.40 -4.12
C -0.31 0.86 -1.21
C 1.31 0.53 -3.29
C 0.11 -0.28 2.12
C -0.38 -1.45 2.54
H 0.89 2.18 0.36
H -0.92 -2.10 1.87
C 0.57 0.69 -2.36
H -1.80 -0.59 -0.35
H -0.25 -1.78 3.56
C -0.04 0.19 0.76
H -1.17 1.47 -1.50
C 0.33 1.29 0.09

Vibrational wavenumbers, cm⁻¹: 70, 128, 164, 210, 261, 367, 455, 494, 551, 636, 644, 646, 687, 779, 853, 932, 940, 971, 989, 1012, 1026, 1058, 1120, 1182, 1213, 1229, 1314, 1328, 1341, 1444, 1478, 1620, 1694, 2170, 3062, 3065, 3124, 3149, 3165, 3207, 3246, 3466
Zero-point energy: 338 kJ/mol
Entropy at 298.15 K (vibrations below 60 cm^-1 counted as 60): 365.4 J/(mol K)
Rotational constants (GHz): 6.411, 1.069, 1.022

C[C@@H]1C[C@@H](Br)[C@]23C[C@@H](P(C)C)N[C@@H]2NCC(Br)(Br)N[C@H]3[C@]1(C)O, C15H27Br3N3OP

50
C[C@@H]1C[C@@H](Br)[C@]23C[C@@H](P(C)C)N[C@@H]2NCC(Br)(Br)N[C@H]3[C@]1(C)O C15H27Br3N3OP
C 0.07 3.50 3.03
H -3.47 -1.28 0.88
Br 1.16 -3.72 -1.67
H -0.34 0.90 1.54
C 2.79 -1.67 -0.43
H 0.26 3.76 4.07
O -1.98 -2.80 -0.32
N 2.36 -0.50 -1.16
C 1.61 -2.57 -0.02
H 3.29 -1.41 0.51
N 2.02 1.78 -0.24
H -2.57 0.24 0.79
H 2.93 1.90 0.19
C -1.78 -1.39 -0.41
C 0.96 2.40 0.60
C 0.13 0.40 -0.51
P 1.63 2.90 2.27
C 1.82 1.30 3.15
H 3.12 -0.04 -1.64
N 0.47 -1.91 0.49
H -0.27 4.40 2.52
C -1.91 0.62 -1.97
H 1.73 -0.04 0.73
C -2.47 -0.84 0.83
H -1.46 -3.23 -1.00
H -2.26 0.93 -2.95
H -1.16 1.95 0.39
H 2.63 0.73 2.71
H 0.04 -1.45 -1.46
C 1.64 0.39 -0.27
H -2.36 1.30 -1.25
C -0.39 0.80 -1.90
H 0.66 3.34 0.14
H 2.09 1.52 4.18
H 0.91 0.69 3.15
C -2.16 -1.70 -2.92
H -3.48 -0.76 -1.54
H -2.62 -1.25 -3.80
H -2.62 -2.69 -2.79
Br -0.06 2.65 -2.47
C -2.40 -0.82 -1.70
H -0.72 2.75 3.00
H 3.48 -2.27 -1.03
H -0.15 -2.59 0.92
C -0.28 -1.10 -0.47
C -0.24 1.41 0.58
H 0.12 0.22 -2.66
H -1.10 -1.85 -3.15
Br 2.24 -3.82 1.32
H -1.93 -1.11 1.73

Vibrational wavenumbers, cm⁻¹: 31, 48, 54, 61, 73, 90, 113, 124, 130, 144, 156, 176, 187, 196, 201, 210, 216, 228, 234, 243, 250, 264, 268, 293, 308, 308, 322, 358, 369, 379, 401, 407, 431, 462, 467, 484, 492, 503, 518, 571, 579, 597, 636, 652, 669, 695, 714, 728, 755, 772, 782, 815, 819, 855, 867, 881, 891, 905, 910, 928, 951, 960, 965, 980, 985, 1002, 1008, 1028, 1053, 1072, 1088, 1098, 1110, 1123, 1139, 1158, 1163, 1185, 1201, 1222, 1226, 1233, 1248, 1253, 1272, 1293, 1303, 1308, 1316, 1320, 1324, 1332, 1339, 1347, 1361, 1367, 1379, 1384, 1405, 1417, 1431, 1443, 1459, 1462, 1466, 1476, 1478, 1479, 1486, 1488, 1492, 1499, 1506, 1506, 1513, 1525, 1530, 2958, 2971, 3025, 3026, 3027, 3030, 3039, 3047, 3047, 3054, 3065, 3092, 3106, 3110, 3112, 3113, 3116, 3121, 3123, 3123, 3127, 3134, 3152, 3479, 3511, 3578, 3755
Zero-point energy: 1103 kJ/mol
Entropy at 298.15 K (vibrations below 60 cm^-1 counted as 60): 702.9 J/(mol K)
Rotational constants (GHz): 0.188, 0.112, 0.089

C[C@@H]1C[C@@H](Br)[C@]23C[C@@H](P(C)C)N[C@H]2NCC(Br)(Br)N[C@@H]3[C@]1(C)O, C15H27Br3N3OP

50
C[C@@H]1C[C@@H](Br)[C@]23C[C@@H](P(C)C)N[C@H]2NCC(Br)(Br)N[C@@H]3[C@]1(C)O C15H27Br3N3OP
C -1.13 2.41 -3.65
C -1.59 1.49 -1.05
H 3.69 0.44 1.42
C -0.41 -3.14 0.97
C 2.67 0.10 1.62
H 0.58 -1.52 -0.65
N -2.43 0.75 -0.10
H 0.54 1.84 -0.82
O 2.98 -2.03 0.61
H -4.22 2.21 -3.67
H -1.15 3.39 -3.15
H 0.15 0.36 -1.69
H 3.09 0.06 3.72
C -0.15 1.00 -0.86
H 1.29 -2.46 1.75
P -2.20 1.19 -2.78
C -0.15 0.16 0.44
Br -0.74 2.57 2.02
C 2.30 -0.79 0.42
H 3.89 -0.14 -0.83
C -1.63 -0.28 0.54
C 0.77 -1.08 0.33
H -3.56 3.19 -2.35
H -1.49 2.54 -4.67
C 2.81 -0.18 -0.88
H 1.99 1.91 2.56
Br 0.30 -4.12 -0.67
N 0.43 -2.08 1.36
H 2.76 -2.61 -0.13
Br -0.43 -4.45 2.40
H -2.30 -2.52 1.65
H 0.08 0.32 2.56
C -3.75 2.17 -2.69
C -1.84 -2.71 0.67
H 2.44 0.83 -1.04
H 1.71 -0.94 3.29
H -4.44 1.68 -2.00
C 1.76 1.33 1.66
N -1.85 -1.54 -0.18
C 2.70 -0.62 2.97
C 0.30 0.93 1.69
H -1.66 2.56 -0.84
H 3.35 -1.49 2.93
H 2.52 -0.79 -1.73
H 1.95 1.98 0.81
H -2.73 -1.46 -0.68
H -2.36 -3.53 0.18
H -0.11 2.05 -3.69
H -2.77 1.39 0.61
H -1.93 -0.38 1.59

Vibrational wavenumbers, cm⁻¹: 24, 39, 48, 56, 75, 79, 103, 116, 125, 148, 163, 168, 190, 196, 200, 208, 214, 229, 241, 256, 261, 264, 277, 280, 309, 315, 325, 354, 365, 378, 383, 414, 422, 435, 445, 484, 497, 506, 520, 557, 578, 609, 633, 660, 688, 696, 729, 751, 767, 783, 805, 823, 828, 865, 870, 875, 899, 908, 922, 938, 952, 957, 963, 972, 986, 1004, 1017, 1036, 1057, 1075, 1078, 1092, 1109, 1122, 1139, 1147, 1152, 1178, 1182, 1194, 1211, 1223, 1238, 1252, 1267, 1276, 1295, 1300, 1311, 1318, 1325, 1328, 1342, 1353, 1359, 1370, 1385, 1390, 1392, 1406, 1412, 1414, 1424, 1460, 1468, 1468, 1472, 1477, 1480, 1482, 1483, 1493, 1504, 1507, 1512, 1525, 1536, 2964, 2981, 3018, 3021, 3027, 3031, 3040, 3041, 3046, 3049, 3057, 3095, 3106, 3109, 3110, 3111, 3117, 3118, 3123, 3130, 3131, 3142, 3153, 3514, 3566, 3572, 3764
Zero-point energy: 1102 kJ/mol
Entropy at 298.15 K (vibrations below 60 cm^-1 counted as 60): 705.2 J/(mol K)
Rotational constants (GHz): 0.188, 0.103, 0.089

C[C@@H]1C[C@@H](Br)[C@]23C[C@@H](P(C)C)N[C@H]2NCC(Br)(Br)N[C@H]3[C@@]1(C)O, C15H27Br3N3OP

50
C[C@@H]1C[C@@H](Br)[C@]23C[C@@H](P(C)C)N[C@H]2NCC(Br)(Br)N[C@H]3[C@@]1(C)O C15H27Br3N3OP
H -1.31 -2.51 0.13
H 5.37 -1.02 0.29
P 3.79 0.54 -0.72
C -2.04 0.42 -1.23
H 1.20 1.17 2.49
H 2.34 2.47 -0.38
C -0.70 1.80 1.84
N -0.08 -0.51 2.39
H -3.00 -0.72 -2.73
H 0.61 -2.16 1.44
C -2.57 -0.93 -1.74
C 3.23 2.08 0.11
H 5.93 0.64 0.43
H -0.75 -1.55 -2.70
H 2.64 -1.12 1.73
C -1.43 -1.91 -1.94
C -3.20 1.38 -0.96
H -1.73 1.31 -2.94
N -0.65 1.50 0.48
H 3.00 1.91 1.16
Br 0.66 -3.54 -0.92
C 5.05 -0.00 0.51
H 4.02 2.82 0.02
H -3.94 -2.51 -1.24
H 1.03 0.77 -1.14
H 2.77 -1.62 -0.56
C 2.42 -0.63 -0.26
Br -2.60 1.72 2.62
C 0.64 -1.08 1.27
O -1.18 1.00 -2.21
H -3.84 1.42 -1.84
H -4.59 -0.91 -0.92
H 1.13 -0.75 -2.00
H -2.84 2.39 -0.76
H -0.06 1.08 3.74
Br -0.11 3.63 2.08
H -3.40 -1.61 0.17
H -3.79 1.07 -0.10
C -3.69 -1.52 -0.88
C 0.16 0.89 2.70
H 4.68 0.05 1.53
H -0.89 2.27 -0.12
C 1.13 -0.30 -1.01
H 0.04 -1.08 3.22
H -1.82 -2.87 -2.28
H -1.84 -0.17 0.80
C -0.02 -0.81 -0.13
N 2.01 -0.60 1.14
C -0.66 -2.10 -0.64
C -1.17 0.21 0.03

Vibrational wavenumbers, cm⁻¹: 31, 36, 50, 60, 67, 93, 101, 112, 120, 151, 154, 161, 167, 183, 190, 203, 207, 217, 235, 247, 263, 268, 276, 287, 298, 300, 327, 346, 354, 363, 382, 392, 406, 418, 467, 483, 488, 500, 505, 555, 571, 588, 604, 607, 657, 676, 691, 727, 752, 773, 786, 814, 826, 835, 869, 881, 896, 904, 916, 933, 935, 960, 964, 973, 986, 997, 1018, 1036, 1040, 1065, 1096, 1099, 1104, 1115, 1126, 1145, 1160, 1184, 1190, 1201, 1225, 1238, 1250, 1255, 1281, 1293, 1299, 1301, 1309, 1320, 1323, 1328, 1348, 1358, 1360, 1370, 1380, 1394, 1400, 1407, 1419, 1421, 1425, 1438, 1459, 1462, 1473, 1475, 1478, 1480, 1485, 1492, 1499, 1500, 1506, 1511, 1521, 2992, 3009, 3014, 3022, 3031, 3034, 3042, 3042, 3058, 3062, 3081, 3094, 3108, 3110, 3113, 3113, 3121, 3122, 3127, 3128, 3135, 3144, 3148, 3543, 3591, 3594, 3819
Zero-point energy: 1101 kJ/mol
Entropy at 298.15 K (vibrations below 60 cm^-1 counted as 60): 712.4 J/(mol K)
Rotational constants (GHz): 0.182, 0.120, 0.089